Calculated isomers (gas phase, 298.15 K)

C12H13N (±0.2 kcal/mol):

isomer	relative enthalpy (kcal/mol)
C=CC/N=C/C=C/c1ccccc1	0.0
C=CC/N=C\C=C/c1ccccc1	6.1
C=CC/N=C\C=C\c1ccccc1	3.2
C=CC/N=C/C=C\c1ccccc1	3.0

C6H11NO2S (±0.2 kcal/mol):

isomer	relative enthalpy (kcal/mol)
CN[C@H]1CCS[C@@H]1C(=O)O	0.0
CN[C@H]1CCS[C@H]1C(=O)O	0.1

C14H20O3Si (±0.3 kcal/mol):

isomer	relative enthalpy (kcal/mol)
COc1ccc([C@H](O)/C=C/C(=O)[Si](C)(C)C)cc1	0.0
COc1ccc([C@H](O)/C=C\C(=O)[Si](C)(C)C)cc1	1.0

C10H14O2 (±0.2 kcal/mol):

isomer	relative enthalpy (kcal/mol)
C=CC[C@H](C=O)/C=C/CC(C)=O	0.0
C=CC[C@H](C=O)/C=C\CC(C)=O	0.7

C13H14F3NO (±0.8 kcal/mol):

isomer	relative enthalpy (kcal/mol)
NC(=O)[C@H]1CC[C@@H](c2ccc(C(F)(F)F)cc2)C1	0.0
CN(C)/C=C/[C@H](C=O)c1ccc(C(F)(F)F)cc1	47.0
CC(=O)/C=C/N(C)Cc1ccc(C(F)(F)F)cc1	32.8
O=C1C[C@H](Cc2ccccc2)CCN1C(F)(F)F	9.3

C9H18N2O (±0.2 kcal/mol):

isomer	relative enthalpy (kcal/mol)
C[C@H]1C[C@H]2C[C@@H](N(C)CNO)[C@H]21	2.0
C[C@H]1C[C@H]2C[C@H](N(C)CNO)[C@H]21	0.0

C14H21F2N3O3S (±0.3 kcal/mol):

isomer	relative enthalpy (kcal/mol)
CC(C)[C@]1(N(C)C)[C@H](C(=O)O)[C@@H]1C(F)(F)CSc1cc(O)[nH]n1	3.1
CC(C)[C@]1(N(C)C)[C@@H](C(=O)O)[C@H]1C(F)(F)CSc1cc(O)[nH]n1	2.7
CC(C)[C@]1(N(C)C)[C@H](C(F)(F)CSc2cc(O)[nH]n2)[C@H]1C(=O)O	0.0
CC(C)[C@@]1(N(C)C)[C@H](C(F)(F)CSc2cc(O)[nH]n2)[C@H]1C(=O)O	0.8

C12H11NO (±0.6 kcal/mol):

isomer	relative enthalpy (kcal/mol)
N#CCC(=C=O)CCc1ccccc1	51.3
O=C/C=C/C=C/C=C/c1ccncc1	61.3
Cc1ccc2cccc(C(N)=O)c2c1	1.6
N#C/C(=C/Oc1ccccc1)C1CC1	69.2
OCc1ccc(-c2ccncc2)cc1	29.6
O=c1ccn(Cc2ccccc2)cc1	34.0
Cc1cccc2ccc(C(N)=O)cc12	0.0
CC(=O)[C@H]1C[C@@H]1c1ccc(C#N)cc1	43.7
Cc1ccc(-c2cccnc2O)cc1	15.2
O=Cc1cc2cccc(C3CC3)c2[nH]1	40.0
C=CCO/C=C\c1ccc(C#N)cc1	64.1
OCc1cc(-c2ccccc2)ccn1	25.4